Enthalpies of isomers, computed (isolated molecules, 298.15 K)

**C13H12FNO (±0.011 eV)**

isomer: enthalpy above the lowest of these (eV)
C=C(CO/C=C/CF)c1ccc(C#N)cc1: 0.000
C=C(CO/C=C\CF)c1ccc(C#N)cc1: 0.036

**C8H7F3N2 (±0.02 eV)**

FC(F)(F)C1Cc2nccnc2C1: 0.000
FC(F)N1c2ccccc2N[C@H]1F: 0.261
N=C(CC(F)(F)F)c1ccncc1: 0.447
FC(F)(F)C/N=C/c1ccncc1: 0.640
C=CCc1ccnc(C(F)(F)F)n1: 0.856
FC(F)(F)c1cnc(C2CC2)nc1: 0.942
FC(F)(F)c1nccc(C2CC2)n1: 0.968
N/N=C/c1ccc(C(F)(F)F)cc1: 0.977
FC(F)(F)c1cnc(C2CC2)cn1: 1.155

**C6H9BrF2O (±0.02 eV)**

CC(=O)C[C@H](Br)CC(F)F: 0.000
CC(=O)CC[C@H](Br)C(F)F: 0.051
FC(F)CC[C@H](Br)[C@H]1CO1: 1.253